Bond dissociation enthalpies (calculated, isolated molecules, 298.15 K, from a machine-learned potential, ±2 kJ/mol):

**C#CC1=CCCC1**

bond: radicals formed | bond dissociation enthalpy (kJ/mol)
C-C: [C]#C + [C]1=CCCC1 | 596.9
C-H: [C]#CC1=CCCC1 + [H] | 540.1
C-H: C#CC1=[C]CCC1 + [H] | 480.6
C-H: C#CC1=CC[CH]C1 + [H] | 405.1
C-H: C#CC1=CCC[CH]1 + [H] | 359.6
C-H: C#CC1=C[CH]CC1 + [H] | 334.9

**O=[N+]([O-])C(O)COP(=O)(O)O**

O-P: O=[N+]([O-])C(O)CO[P](=O)O + [OH] | 531.7
O-H: [O]P(=O)(O)OCC(O)[N+](=O)[O-] + [H] | 499.2
O-P: [O]CC(O)[N+](=O)[O-] + O=[P](O)O | 492.2
O-H: [O]C(COP(=O)(O)O)[N+](=O)[O-] + [H] | 474.1
C-O: O=[N+]([O-])[CH]COP(=O)(O)O + [OH] | 425.1
C-H: O=[N+]([O-])C(O)[CH]OP(=O)(O)O + [H] | 417.9
C-O: [CH2]C(O)[N+](=O)[O-] + [O]P(=O)(O)O | 408.9
C-H: O=[N+]([O-])[C](O)COP(=O)(O)O + [H] | 392.5
C-C: O=[N+]([O-])[CH]O + [CH2]OP(=O)(O)O | 350.0
C-N: O=[N+][O-] + O=P(O)(O)OC[CH]O | 243.7

**CCc1cc(C(F)(F)F)no1**

C-H: CCc1[c]c(C(F)(F)F)no1 + [H] | 512.7
C-F: CCc1cc([C](F)F)no1 + [F] | 504.2
C-C: [CH2]C + FC(F)(F)c1c[c]on1 | 474.7
C-C: CCc1c[c]no1 + F[C](F)F | 462.2
C-H: [CH2]Cc1cc(C(F)(F)F)no1 + [H] | 429.2
C-H: C[CH]c1cc(C(F)(F)F)no1 + [H] | 365.4
C-C: [CH3] + [CH2]c1cc(C(F)(F)F)no1 | 328.6

**CS(=O)(=O)C(N)C(=O)NCC(F)(F)F**

C-F: CS(=O)(=O)C(N)C(=O)NC[C](F)F + [F] | 534.4
N-H: CS(=O)(=O)C(N)C(=O)[N]CC(F)(F)F + [H] | 466.0
C-H: [CH2]S(=O)(=O)C(N)C(=O)NCC(F)(F)F + [H] | 434.5
N-H: CS(=O)(=O)C([NH])C(=O)NCC(F)(F)F + [H] | 432.3
C-N: CS(=O)(=O)C(N)[C]=O + [NH]CC(F)(F)F | 428.9
C-N: CS(=O)(=O)C(N)C([NH])=O + [CH2]C(F)(F)F | 416.1
C-H: CS(=O)(=O)C(N)C(=O)N[CH]C(F)(F)F + [H] | 396.9
C-C: [CH2]NC(=O)C(N)S(C)(=O)=O + F[C](F)F | 383.8
C-N: CS(=O)(=O)[CH]C(=O)NCC(F)(F)F + [NH2] | 366.1
C-H: CS(=O)(=O)[C](N)C(=O)NCC(F)(F)F + [H] | 334.7
C-C: CS(=O)(=O)[CH]N + O=[C]NCC(F)(F)F | 334.3
C-S: [CH3] + NC(C(=O)NCC(F)(F)F)[S](=O)=O | 298.8
C-S: C[S](=O)=O + N[CH]C(=O)NCC(F)(F)F | 247.6

**[SiH3]C1CS1**

C-H: [SiH3]C1[CH]S1 + [H] | 425.4
C-H: [SiH3][C]1CS1 + [H] | 397.7
Si-H: [SiH2]C1CS1 + [H] | 382.4
C-Si: [SiH3] + [CH]1CS1 | 368.5

**O=[N+]([O-])CP**

C-H: O=[N+]([O-])[CH]P + [H] | 393.6
P-H: O=[N+]([O-])C[PH] + [H] | 348.0
C-P: [CH2][N+](=O)[O-] + [PH2] | 293.3
C-N: O=[N+][O-] + [CH2]P | 234.0